**Computed bond lengths and angles (gas phase, atoms numbered as in the SMILES, hydrogens last)**

C=CO[C@@H](/C=C/c1ccc(F)cc1)C(=O)O:

bond     length (Å)
C1=C2    1.332
C2-O3    1.360
O3-C4    1.403
C4-C5    1.500
C5=C6    1.335
C6-C7    1.467
C7:C8    1.400
C8:C9    1.386
C9:C10   1.385
C10-F11  1.343
C10:C12  1.381
C12:C13  1.390
C4-C14   1.527
C14=O15  1.203
C14-O16  1.337
C13:C7   1.397

angle       value (degrees)
C1-C2-O3    127.8
C2-O3-C4    115.9
O3-C4-C5    110.0
O3-C4-C14   113.0
C5-C4-C14   107.6
C4-C5-C6    124.0
C5-C6-C7    125.6
C6-C7-C8    123.0
C6-C7-C13   118.8
C8-C7-C13   118.3
C7-C8-C9    121.1
C8-C9-C10   118.7
C9-C10-F11  118.8
C9-C10-C12  122.2

C=CO[C@@H](/C=C/c1ccc(F)cc1)C(=O)OC:

bond     length (Å)
C1=C2    1.333
C2-O3    1.358
O3-C4    1.414
C4-C5    1.494
C5=C6    1.336
C6-C7    1.466
C7:C8    1.400
C8:C9    1.386
C9:C10   1.385
C10-F11  1.342
C10:C12  1.381
C12:C13  1.390
C4-C14   1.528
C14=O15  1.204
C14-O16  1.333
O16-C17  1.433
C13:C7   1.397

angle       value (degrees)
C1-C2-O3    127.9
C2-O3-C4    116.2
O3-C4-C5    107.3
O3-C4-C14   112.3
C5-C4-C14   109.2
C4-C5-C6    122.6
C5-C6-C7    126.3
C6-C7-C8    122.8
C6-C7-C13   118.9
C8-C7-C13   118.4
C7-C8-C9    121.1
C8-C9-C10   118.7
C9-C10-F11  118.8
C9-C10-C12  122.2

C=CO[C@@H](/C=C\c1ccc(F)cc1)C(=O)OC:

bond     length (Å)
C1=C2    1.334
C2-O3    1.358
O3-C4    1.415
C4-C5    1.497
C5=C6    1.338
C6-C7    1.471
C7:C8    1.400
C8:C9    1.387
C9:C10   1.384
C10-F11  1.343
C10:C12  1.381
C12:C13  1.391
C4-C14   1.528
C14=O15  1.206
C14-O16  1.330
O16-C17  1.434
C13:C7   1.399

angle       value (degrees)
C1-C2-O3    127.9
C2-O3-C4    115.9
O3-C4-C5    106.3
O3-C4-C14   112.0
C5-C4-C14   109.5
C4-C5-C6    126.5
C5-C6-C7    128.2
C6-C7-C8    118.2
C6-C7-C13   123.2
C8-C7-C13   118.6
C7-C8-C9    121.3
C8-C9-C10   118.3
C9-C10-F11  118.8
C9-C10-C12  122.2

C=CO[C@@H](/C=C/c1ccc(F)cc1)C(C)=O:

bond     length (Å)
C1=C2    1.333
C2-O3    1.359
O3-C4    1.412
C4-C5    1.498
C5=C6    1.336
C6-C7    1.467
C7:C8    1.397
C8:C9    1.390
C9:C10   1.381
C10-F11  1.343
C10:C12  1.385
C12:C13  1.386
C4-C14   1.536
C14-C15  1.501
C14=O16  1.210
C13:C7   1.400

angle       value (degrees)
C1-C2-O3    127.8
C2-O3-C4    116.0
O3-C4-C5    109.6
O3-C4-C14   112.4
C5-C4-C14   106.9
C4-C5-C6    124.3
C5-C6-C7    125.8
C6-C7-C8    118.8
C6-C7-C13   123.0
C8-C7-C13   118.3
C7-C8-C9    121.5
C8-C9-C10   118.3
C9-C10-F11  119.0
C9-C10-C12  122.1

C=CO[C@@H](/C=C\c1ccc(F)cc1)C(F)(F)F:

bond     length (Å)
C1=C2    1.332
C2-O3    1.361
O3-C4    1.415
C4-C5    1.498
C5=C6    1.337
C6-C7    1.472
C7:C8    1.398
C8:C9    1.391
C9:C10   1.382
C10-F11  1.341
C10:C12  1.384
C12:C13  1.388
C4-C14   1.522
C14-F15  1.331
C14-F16  1.340
C14-F17  1.331
C13:C7   1.399

angle       value (degrees)
C1-C2-O3    128.2
C2-O3-C4    116.7
O3-C4-C5    110.6
O3-C4-C14   104.6
C5-C4-C14   111.8
C4-C5-C6    126.4
C5-C6-C7    127.1
C6-C7-C8    122.6
C6-C7-C13   118.8
C8-C7-C13   118.6
C7-C8-C9    121.0
C8-C9-C10   118.6
C9-C10-F11  119.0
C9-C10-C12  122.3

C=CO[C@@H](/C=C/c1ccc(F)cc1)NC(C)=O:

bond     length (Å)
C1=C2    1.332
C2-O3    1.364
O3-C4    1.422
C4-C5    1.500
C5=C6    1.335
C6-C7    1.467
C7:C8    1.397
C8:C9    1.390
C9:C10   1.381
C10-F11  1.342
C10:C12  1.385
C12:C13  1.386
C4-N14   1.434
N14-C15  1.365
C15-C16  1.507
C15=O17  1.217
C13:C7   1.400

angle       value (degrees)
C1-C2-O3    128.4
C2-O3-C4    117.4
O3-C4-C5    105.4
O3-C4-N14   110.7
C5-C4-N14   113.3
C4-C5-C6    124.1
C5-C6-C7    126.5
C6-C7-C8    118.7
C6-C7-C13   123.1
C8-C7-C13   118.2
C7-C8-C9    121.5
C8-C9-C10   118.3
C9-C10-F11  119.1
C9-C10-C12  122.1